**Geometry and vibrations of CS[C@@H](C)CC(C)(C)C, C8H18S (computed, gas phase, Å, at the energy minimum)**

27
CS[C@@H](C)CC(C)(C)C C8H18S
C 0.641 -1.418 -2.086
H 0.904 3.008 1.165
H 0.810 -2.486 -2.212
H -3.478 -2.396 0.461
H -0.756 2.739 0.623
C 2.001 0.733 0.118
H 0.539 2.929 -0.562
C -0.226 -1.138 -0.864
H 0.150 -1.041 -2.985
H 0.217 -1.621 0.010
C -2.505 -1.912 0.502
C 0.290 2.509 0.414
H 0.847 0.954 2.573
C 0.531 1.000 0.433
H -0.829 0.680 2.094
C -0.409 0.364 -0.606
C 0.209 0.472 1.831
H 1.604 -0.919 -1.998
H 2.637 1.238 0.847
S -1.809 -1.985 -1.155
H -1.873 -2.446 1.209
H -0.296 0.888 -1.560
H -1.431 0.558 -0.275
H 0.369 -0.604 1.907
H 2.237 -0.331 0.156
H -2.640 -0.884 0.833
H 2.265 1.108 -0.873

Harmonic vibrations (cm^-1): 55, 74, 109, 172, 186, 204, 229, 238, 266, 286, 288, 319, 344, 366, 400, 409, 456, 475, 715, 750, 767, 873, 906, 947, 950, 959, 965, 971, 977, 1023, 1033, 1064, 1107, 1145, 1223, 1228, 1265, 1288, 1310, 1344, 1358, 1381, 1402, 1403, 1413, 1429, 1472, 1484, 1487, 1488, 1493, 1494, 1502, 1506, 1514, 1516, 1525, 3019, 3022, 3023, 3028, 3038, 3040, 3046, 3068, 3097, 3097, 3101, 3103, 3104, 3106, 3116, 3122, 3133, 3142
Zero-point energy: 154.3 kcal/mol
Entropy at 298.15 K (vibrations below 60 cm^-1 counted as 60): 448.9 J/(mol K)
Rotational constants (GHz): 1.990, 0.825, 0.688